Calculated interaction energies (isolated molecules, molecules kept rigid in the shapes that they have in contact, zero with the same shapes far apart, ±0.1 kcal/mol)

C#CCCC and toluene (Cc1ccccc1), C···C

distance (Å)  energy (kcal/mol)
3.08          -2.4
3.28          -4.2
3.48          -4.6
3.68          -4.3
3.88          -3.8
4.18          -3.0
4.48          -2.2
4.98          -1.3
5.48          -0.8
6.48          -0.3
7.48          -0.2
9.48          0.0

C#CCCN=C and chloromethane (CCl), C···Cl

distance (Å)  energy (kcal/mol)
3.21          -2.5
3.41          -3.9
3.61          -4.2
3.81          -4.0
4.01          -3.6
4.31          -2.9
4.61          -2.3
5.11          -1.6
5.61          -1.1
6.61          -0.5
7.61          -0.3
9.61          -0.1

N=C(O)CS and dimethyl sulfide (CSC), H···S

distance (Å)  energy (kcal/mol)
1.86          -2.6
2.06          -6.6
2.26          -7.5
2.46          -7.0
2.66          -6.1
2.96          -4.5
3.26          -3.2
3.76          -1.8
4.26          -1.0
5.26          -0.4
6.26          -0.1
8.26          0.0

C/C(O)=C/Br and hydrogen chloride (Cl), O···Cl

distance (Å)  energy (kcal/mol)
2.83          -1.6
3.03          -4.2
3.23          -4.8
3.43          -4.5
3.63          -3.9
3.93          -2.9
4.23          -2.1
4.73          -1.2
5.23          -0.7
6.23          -0.3
7.23          -0.1
9.23          0.0

methanol (CO) and phenol (Oc1ccccc1), O···H

distance (Å)  energy (kcal/mol)
1.43          -2.4
1.63          -7.2
1.83          -8.3
2.03          -7.8
2.23          -6.7
2.53          -5.2
2.83          -3.8
3.33          -2.4
3.83          -1.5
4.83          -0.7
5.83          -0.4
7.83          -0.1

O[C@@H]1CCCO1 and bromomethane (CBr), C···Br

distance (Å)  energy (kcal/mol)
3.44          -2.2
3.64          -3.9
3.84          -4.3
4.04          -4.0
4.24          -3.6
4.54          -2.8
4.84          -2.1
5.34          -1.3
5.84          -0.8
6.84          -0.3
7.84          -0.2
9.84          -0.1